Isomers, calculated (isolated molecules, 298.15 K):

**C12H16S (±0.01 eV)**

isomer,relative enthalpy (eV)
c1scc2c1CC[C@@H]1CCCC[C@@H]21,0.000
c1scc2c1CC[C@@H]1CCCC[C@H]21,0.068

**C6H11N (±0.007 eV)**

isomer,relative enthalpy (eV)
C1C[C@@H]2CC[C@@H]2N1,0.000
C1C[C@@H]2CC[C@H]2N1,1.030

**C7H8N2O2 (±0.02 eV)**

isomer,relative enthalpy (eV)
NC(=O)c1cc(CO)ccn1,0.000
COC(=O)c1ccnc(N)c1,0.055

**C11H8BrN (±0.02 eV)**

isomer,relative enthalpy (eV)
Brc1ccc(-c2ccccc2)nc1,0.000
Brc1cnccc1-c1ccccc1,0.147
N#Cc1ccc(C=C=CCBr)cc1,1.655
C#C[C@@H](Br)Cc1ccc(C#N)cc1,1.922

**C15H20O (±0.011 eV)**

isomer,relative enthalpy (eV)
C=C[C@@H](Cc1ccccc1)OC/C=C/CC,0.000
C=C[C@@H](Cc1ccccc1)OC/C=C\CC,0.076

**C5H6ClNO2 (±0.008 eV)**

isomer,relative enthalpy (eV)
CC(=O)CC(=O)/N=C/Cl,0.000
CC(=O)CC(=O)/N=C\Cl,0.009

**C10H11F3 (±0.01 eV)**

isomer,relative enthalpy (eV)
C=CC[C@H]1C=C[C@@H](C(F)(F)F)C=C1,0.000
C=CC[C@H]1C=C[C@H](C(F)(F)F)C=C1,0.006

**C10H11N5O (±0.011 eV)**

isomer,relative enthalpy (eV)
O/N=C/n1cnc(NCc2cccnc2)c1,0.000
O/N=C\n1cnc(NCc2cccnc2)c1,0.019